# Effects of one substituent (computed, isolated molecules, 298.15 K, ±0.5 kcal/mol)

## Bond dissociation enthalpy

| substituent | molecule | product | bond dissociation enthalpy (kcal/mol) |
| --- | --- | --- | --- |
| cyclopropyl | OCCCc1cccc(C2CC2)c1 | OCCCc1[c]c(C2CC2)ccc1 + [H] | 110.8 |
| tert-butyl | CC(C)(C)c1cccc(CCCO)c1 | CC(C)(C)c1[c]c(CCCO)ccc1 + [H] | 111.1 |
| dimethylamino | CN(C)c1cccc(CCCO)c1 | CN(C)c1[c]c(CCCO)ccc1 + [H] | 111.1 |
| carbamoyl | NC(=O)c1cccc(CCCO)c1 | NC(=O)c1[c]c(CCCO)ccc1 + [H] | 111.3 |
| acetamido | CC(=O)Nc1cccc(CCCO)c1 | CC(=O)Nc1[c]c(CCCO)ccc1 + [H] | 111.6 |
| acetyl | CC(=O)c1cccc(CCCO)c1 | CC(=O)c1[c]c(CCCO)ccc1 + [H] | 111.7 |
| isopropyl | CC(C)c1cccc(CCCO)c1 | CC(C)c1[c]c(CCCO)ccc1 + [H] | 111.7 |
| H | OCCCc1ccccc1 | OCCCc1[c]cccc1 + [H] | 112.1 |
| methyl | Cc1cccc(CCCO)c1 | Cc1[c]c(CCCO)ccc1 + [H] | 112.2 |
| ethyl | CCc1cccc(CCCO)c1 | CCc1[c]c(CCCO)ccc1 + [H] | 112.3 |
| phenyl | OCCCc1cccc(-c2ccccc2)c1 | OCCCc1[c]c(-c2ccccc2)ccc1 + [H] | 112.4 |
| vinyl | C=Cc1cccc(CCCO)c1 | C=Cc1[c]c(CCCO)ccc1 + [H] | 112.4 |
| methoxy | COc1cccc(CCCO)c1 | COc1[c]c(CCCO)ccc1 + [H] | 112.4 |
| benzyl | OCCCc1cccc(Cc2ccccc2)c1 | OCCCc1[c]c(Cc2ccccc2)ccc1 + [H] | 112.5 |
| aminomethyl | NCc1cccc(CCCO)c1 | NCc1[c]c(CCCO)ccc1 + [H] | 112.7 |
| hydroxymethyl | OCCCc1cccc(CO)c1 | OCCCc1[c]c(CO)ccc1 + [H] | 113.0 |
| acetoxy | CC(=O)Oc1cccc(CCCO)c1 | CC(=O)Oc1[c]c(CCCO)ccc1 + [H] | 113.0 |
| mercapto | OCCCc1cccc(S)c1 | OCCCc1[c]c(S)ccc1 + [H] | 113.2 |
| formyl | O=Cc1cccc(CCCO)c1 | O=Cc1[c]c(CCCO)ccc1 + [H] | 113.2 |
| amino | Nc1cccc(CCCO)c1 | Nc1[c]c(CCCO)ccc1 + [H] | 113.2 |
| methoxycarbonyl | COC(=O)c1cccc(CCCO)c1 | COC(=O)c1[c]c(CCCO)ccc1 + [H] | 113.3 |
| methylthio | CSc1cccc(CCCO)c1 | CSc1[c]c(CCCO)ccc1 + [H] | 113.4 |
| carboxy | O=C(O)c1cccc(CCCO)c1 | O=C(O)c1[c]c(CCCO)ccc1 + [H] | 113.5 |
| hydroxy | OCCCc1cccc(O)c1 | OCCCc1[c]c(O)ccc1 + [H] | 113.6 |
| ethynyl | C#Cc1cccc(CCCO)c1 | C#Cc1[c]c(CCCO)ccc1 + [H] | 113.7 |
| bromo | OCCCc1cccc(Br)c1 | OCCCc1[c]c(Br)ccc1 + [H] | 113.8 |
| trifluoromethyl | OCCCc1cccc(C(F)(F)F)c1 | OCCCc1[c]c(C(F)(F)F)ccc1 + [H] | 113.9 |
| chloro | OCCCc1cccc(Cl)c1 | OCCCc1[c]c(Cl)ccc1 + [H] | 114.2 |
| cyano | N#Cc1cccc(CCCO)c1 | N#Cc1[c]c(CCCO)ccc1 + [H] | 114.3 |
| methylsulfonyl | CS(=O)(=O)c1cccc(CCCO)c1 | CS(=O)(=O)c1[c]c(CCCO)ccc1 + [H] | 114.3 |
| fluoro | OCCCc1cccc(F)c1 | OCCCc1[c]c(F)ccc1 + [H] | 114.9 |
| nitro | O=[N+]([O-])c1cccc(CCCO)c1 | O=[N+]([O-])c1[c]c(CCCO)ccc1 + [H] | 115.2 |

| substituent | molecule | product | bond dissociation enthalpy (kcal/mol) |
| --- | --- | --- | --- |
| carbamoyl | C=Cc1ccc(C(N)=O)[nH]1 | C=Cc1c[c]c(C(N)=O)[nH]1 + [H] | 118.8 |
| ethyl | C=Cc1ccc(CC)[nH]1 | C=Cc1c[c]c(CC)[nH]1 + [H] | 119.4 |
| benzyl | C=Cc1ccc(Cc2ccccc2)[nH]1 | C=Cc1c[c]c(Cc2ccccc2)[nH]1 + [H] | 119.4 |
| H | C=Cc1ccc[nH]1 | C=Cc1c[c]c[nH]1 + [H] | 119.5 |
| 2-thienyl | C=Cc1ccc(-c2cccs2)[nH]1 | C=Cc1c[c]c(-c2cccs2)[nH]1 + [H] | 119.6 |
| methylthio | C=Cc1ccc(SC)[nH]1 | C=Cc1c[c]c(SC)[nH]1 + [H] | 119.9 |
| acetamido | C=Cc1ccc(NC(C)=O)[nH]1 | C=Cc1c[c]c(NC(C)=O)[nH]1 + [H] | 120.0 |
| trifluoromethyl | C=Cc1ccc(C(F)(F)F)[nH]1 | C=Cc1c[c]c(C(F)(F)F)[nH]1 + [H] | 120.5 |
| cyano | C=Cc1ccc(C#N)[nH]1 | C=Cc1c[c]c(C#N)[nH]1 + [H] | 120.7 |
| bromo | C=Cc1ccc(Br)[nH]1 | C=Cc1c[c]c(Br)[nH]1 + [H] | 120.7 |
| acetoxy | C=Cc1ccc(OC(C)=O)[nH]1 | C=Cc1c[c]c(OC(C)=O)[nH]1 + [H] | 120.9 |
| fluoro | C=Cc1ccc(F)[nH]1 | C=Cc1c[c]c(F)[nH]1 + [H] | 121.4 |

## Hydrolysis of the C(=O)-O bond with O

| substituent | molecule | product | reaction enthalpy (kcal/mol) |
| --- | --- | --- | --- |
| methylsulfinyl | CC(=O)OCCS(C)=O | CC(=O)O + CS(=O)CCO | 1.6 |
| carboxy | CC(=O)OCCC(=O)O | CC(=O)O + O=C(O)CCO | 1.6 |
| aminomethyl | CC(=O)OCCCN | CC(=O)O + NCCCO | 1.8 |
| acetyl | CC(=O)CCOC(C)=O | CC(=O)CCO + CC(=O)O | 1.8 |
| methoxy | COCCOC(C)=O | CC(=O)O + COCCO | 2.0 |
| nitro | CC(=O)OCC[N+](=O)[O-] | CC(=O)O + O=[N+]([O-])CCO | 2.2 |
| phenoxy | CC(=O)OCCOc1ccccc1 | CC(=O)O + OCCOc1ccccc1 | 2.4 |
| amino | CC(=O)OCCN | CC(=O)O + NCCO | 2.5 |
| trifluoromethoxy | CC(=O)OCCOC(F)(F)F | CC(=O)O + OCCOC(F)(F)F | 2.5 |
| mercapto | CC(=O)OCCS | CC(=O)O + OCCS | 2.8 |
| ethynyl | C#CCCOC(C)=O | C#CCCO + CC(=O)O | 2.9 |
| 2-thienyl | CC(=O)OCCc1cccs1 | CC(=O)O + OCCc1cccs1 | 3.0 |
| methoxymethyl | COCCCOC(C)=O | CC(=O)O + COCCCO | 3.0 |
| methylthio | CSCCOC(C)=O | CC(=O)O + CSCCO | 3.1 |
| vinyl | C=CCCOC(C)=O | C=CCCO + CC(=O)O | 3.2 |
| acetamido | CC(=O)NCCOC(C)=O | CC(=O)NCCO + CC(=O)O | 3.3 |
| trifluoromethyl | CC(=O)OCCC(F)(F)F | CC(=O)O + OCCC(F)(F)F | 3.3 |
| 2-furyl | CC(=O)OCCc1ccco1 | CC(=O)O + OCCc1ccco1 | 3.4 |
| cyanomethyl | CC(=O)OCCCC#N | CC(=O)O + N#CCCCO | 3.4 |
| 4-methylphenyl | CC(=O)OCCc1ccc(C)cc1 | CC(=O)O + Cc1ccc(CCO)cc1 | 3.5 |
| phenyl | CC(=O)OCCc1ccccc1 | CC(=O)O + OCCc1ccccc1 | 3.6 |
| hydroxy | CC(=O)OCCO | CC(=O)O + OCCO | 3.6 |
| carboxymethyl | CC(=O)OCCCC(=O)O | CC(=O)O + O=C(O)CCCO | 3.7 |
| 4-fluorophenyl | CC(=O)OCCc1ccc(F)cc1 | CC(=O)O + OCCc1ccc(F)cc1 | 3.7 |
| acetoxy | CC(=O)OCCOC(C)=O | CC(=O)O + CC(=O)OCCO | 3.7 |
| 4-(trifluoromethyl)phenyl | CC(=O)OCCc1ccc(C(F)(F)F)cc1 | CC(=O)O + OCCc1ccc(C(F)(F)F)cc1 | 3.8 |
| 4-cyanophenyl | CC(=O)OCCc1ccc(C#N)cc1 | CC(=O)O + N#Cc1ccc(CCO)cc1 | 3.8 |
| isopropenyl | C=C(C)CCOC(C)=O | C=C(C)CCO + CC(=O)O | 3.8 |
| 4-nitrophenyl | CC(=O)OCCc1ccc([N+](=O)[O-])cc1 | CC(=O)O + O=[N+]([O-])c1ccc(CCO)cc1 | 3.8 |
| chloromethyl | CC(=O)OCCCCl | CC(=O)O + OCCCCl | 3.8 |
| dimethylphosphino | CC(=O)OCCP(C)C | CC(=O)O + CP(C)CCO | 3.9 |
| fluoromethyl | CC(=O)OCCCF | CC(=O)O + OCCCF | 4.0 |
| allyl | C=CCCCOC(C)=O | C=CCCCO + CC(=O)O | 4.3 |
| H | CCOC(C)=O | CC(=O)O + CCO | 4.6 |
| silyl | CC(=O)OCC[SiH3] | CC(=O)O + OCC[SiH3] | 4.6 |
| methyl | CCCOC(C)=O | CC(=O)O + CCCO | 4.6 |
| cyclobutyl | CC(=O)OCCC1CCC1 | CC(=O)O + OCCC1CCC1 | 4.7 |
| benzyl | CC(=O)OCCCc1ccccc1 | CC(=O)O + OCCCc1ccccc1 | 4.7 |
| tert-butyl | CC(=O)OCCC(C)(C)C | CC(=O)O + CC(C)(C)CCO | 4.9 |
| trimethylsilyl | CC(=O)OCC[Si](C)(C)C | CC(=O)O + C[Si](C)(C)CCO | 5.0 |